Geometry (calculated, gas phase, Å, at the energy minimum)

CCc1cc2c(s1)CC2, C8H10S:

19
CCc1cc2c(s1)CC2
C -0.70 -0.55 -3.08
C -1.54 -0.43 -1.81
C -0.74 -0.08 -0.60
C -0.41 -0.89 0.45
C 0.40 -0.19 1.38
C 0.66 1.09 1.03
S -0.06 1.53 -0.45
C 1.49 1.41 2.27
C 1.18 -0.08 2.68
H -0.19 0.40 -3.30
H -1.32 -0.80 -3.94
H 0.07 -1.31 -2.96
H -2.33 0.30 -1.96
H -2.03 -1.39 -1.61
H -0.75 -1.92 0.52
H 2.54 1.63 2.09
H 1.07 2.16 2.93
H 0.60 -0.17 3.60
H 2.07 -0.71 2.76

Rotational constants (GHz): 3.560, 0.916, 0.781

CCc1cc2ccccc2c2cc(F)cnc12, C15H12FN:

29
CCc1cc2ccccc2c2cc(F)cnc12
C 2.46 -1.31 2.37
C 1.43 -2.06 1.52
C 0.71 -1.14 0.57
C 1.05 -1.07 -0.74
C 0.41 -0.17 -1.65
C 0.81 -0.11 -3.00
C 0.21 0.76 -3.88
C -0.82 1.60 -3.43
C -1.23 1.56 -2.12
C -0.62 0.68 -1.20
C -1.01 0.60 0.19
C -2.04 1.39 0.74
C -2.33 1.25 2.06
F -3.31 1.98 2.62
C -1.63 0.35 2.86
N -0.67 -0.41 2.38
C -0.35 -0.29 1.07
H 3.22 -0.86 1.73
H 1.98 -0.53 2.95
H 2.95 -1.99 3.06
H 0.70 -2.54 2.18
H 1.93 -2.84 0.94
H 1.84 -1.70 -1.12
H 1.61 -0.77 -3.34
H 0.52 0.79 -4.91
H -1.30 2.28 -4.12
H -2.02 2.22 -1.80
H -2.60 2.10 0.14
H -1.88 0.25 3.91

Rotational constants (GHz): 0.623, 0.424, 0.259